Reaction enthalpies from bond strengths (calculated, gas phase, 298.15 K, bond dissociation enthalpies in kcal/mol, ±0.4 kcal/mol):

Cc1nnno1 + ammonia (N) → NCc1nnno1 + hydrogen ([H][H]): ΔH 20.6 kcal/mol
  broken: C-H in Cc1nnno1 95.3, N-H in ammonia (N) 107.2
  formed: C-N in NCc1nnno1 77.8, H-H in hydrogen ([H][H]) 104.1